Computed enthalpies of isomers (gas phase, 298.15 K, ±0.3 kcal/mol)

C8H11N3O2

isomer: enthalpy above the lowest of these (kcal/mol)
- C#C[C@@]1(/C=N\O)NCC[C@H]1C(N)=O: 1.7
- C#C[C@@]1(/C=N\O)NCC[C@@H]1C(N)=O: 1.0
- C#C[C@@]1(/C=N/O)NCC[C@@H]1C(N)=O: 0.4
- C#C[C@@]1(/C=N/O)NCC[C@H]1C(N)=O: 0.0

C4H5BrF2

- FC(F)/C=C/CBr: 1.8
- C/C(Br)=C/C(F)F: 0.0